## Calculated isomers (isolated molecules, 298.15 K, machine-learned potential, ±1.2 kJ/mol)

### C15H20N2O

isomer	enthalpy above the lowest of these (kJ/mol)
O=C(N[C@H]1CN[C@@H]2CCC[C@H]2C1)c1ccccc1	9
O=C(N[C@H]1CN[C@H]2CCC[C@@H]2C1)c1ccccc1	1
O=C(N[C@H]1CN[C@H]2CCC[C@H]2C1)c1ccccc1	0
O=C(N[C@H]1CN[C@@H]2CCC[C@@H]2C1)c1ccccc1	4

### C16H26N2O3S

isomer	enthalpy above the lowest of these (kJ/mol)
C=C[C@H]1CCO[C@H]2CNC[C@H]2[C@@H](C(=O)O[C@@H]2CCSCN2)C1	1
C=C[C@H]1CCO[C@H]2CNC[C@@H]2[C@@H](C(=O)O[C@H]2CCSCN2)C1	7
C=C[C@H]1CCO[C@H]2CNC[C@H]2[C@H](C(=O)O[C@H]2CCSCN2)C1	0
C=C[C@H]1CCO[C@H]2CNC[C@@H]2[C@H](C(=O)O[C@H]2CCSCN2)C1	8

### C9H14O2S

isomer	enthalpy above the lowest of these (kJ/mol)
C=C/C=C(/C(=O)C(C)C)[S@](C)=O	3
C=C/C=C(\C(=O)C(C)C)[S@](C)=O	0